Distorted molecules: calculated positions (Å) and forces (eV/Å, ±0.009); atoms in the order of the SMILES, hydrogens last

**O=C(O)CC(=O)C(=O)CCc1ccccc1**

Energy above the relaxed shape: 6.38 eV

Positions:
O1 -1.39 0.75 -2.78
C2 -1.75 0.43 -1.76
O3 -1.23 -0.58 -1.11
C4 -2.90 1.15 -0.86
C5 -2.54 0.79 0.69
O6 -3.40 0.23 1.42
C7 -1.10 1.26 1.14
O8 -0.60 2.18 0.60
C9 -0.35 0.52 2.08
C10 1.16 0.42 1.98
C11 1.60 -0.39 0.75
C12 1.90 0.61 -0.55
C13 2.11 -0.07 -1.67
C14 2.00 -1.51 -1.66
C15 1.73 -2.33 -0.68
C16 1.39 -1.59 0.54
H17 -0.52 -0.79 -1.51
H18 -2.78 2.14 -0.91
H19 -3.80 0.43 -1.09
H20 -0.90 -0.59 2.01
H21 -0.75 0.91 3.08
H22 1.56 -0.15 2.94
H23 1.43 1.45 2.01
H24 1.74 1.52 -0.44
H25 2.32 0.46 -2.58
H26 2.16 -2.06 -2.71
H27 1.82 -3.25 -0.73
H28 1.31 -2.17 1.37

Forces:
O1 2.05 2.54 -7.09
C2 -3.75 0.45 6.95
O3 -7.58 1.10 5.87
C4 1.22 -7.69 1.37
C5 -2.76 -0.71 0.26
O6 3.03 1.61 -1.83
C7 -1.83 -1.15 -1.11
O8 0.60 3.04 -2.07
C9 -2.38 -5.27 3.50
C10 0.21 -2.38 1.63
C11 0.35 12.87 -2.01
C12 0.05 -10.82 3.29
C13 -0.10 -0.45 -0.76
C14 1.52 -0.60 -6.55
C15 -1.59 9.35 3.37
C16 1.02 -8.27 -2.37
H17 8.33 -2.90 -4.62
H18 -0.63 3.64 -1.02
H19 1.11 2.57 0.44
H20 1.60 2.47 0.51
H21 0.84 -0.64 -0.99
H22 -0.86 1.37 -1.72
H23 1.28 0.62 -0.24
H24 -0.78 8.21 0.98
H25 -0.12 -0.31 -0.17
H26 0.00 1.49 2.17
H27 0.24 -8.22 -0.39
H28 -1.06 -1.91 2.62

**CS[C@@H]1CCC=C[C@@H]1C1CCC1**

Energy above the relaxed shape: 1.82 eV

Positions:
C1 2.20 -0.32 2.67
S2 0.74 -0.92 1.68
C3 0.56 0.61 0.59
C4 0.27 1.96 1.39
C5 -1.00 1.73 2.10
C6 -2.14 1.10 1.24
C7 -1.85 0.56 0.09
C8 -0.40 0.33 -0.44
C9 -0.32 -0.93 -1.18
C10 -1.10 -1.18 -2.57
C11 0.11 -1.99 -3.08
C12 1.03 -1.21 -2.01
H13 2.52 -1.19 3.26
H14 3.08 -0.01 1.93
H15 2.04 0.55 3.25
H16 1.55 0.75 0.05
H17 1.16 2.11 2.03
H18 0.19 2.69 0.60
H19 -0.88 1.13 2.96
H20 -1.48 2.69 2.59
H21 -3.19 1.20 1.61
H22 -2.59 0.02 -0.49
H23 -0.30 1.11 -1.23
H24 -0.50 -1.85 -0.53
H25 -2.06 -1.82 -2.48
H26 -1.27 -0.28 -3.02
H27 0.09 -3.00 -2.84
H28 0.33 -1.73 -4.10
H29 1.83 -1.78 -1.54
H30 1.33 -0.32 -2.36

Forces:
C1 1.75 -1.03 -2.72
S2 0.88 1.71 0.23
C3 3.54 0.51 1.26
C4 1.12 -2.54 -1.10
C5 -3.85 2.66 0.85
C6 0.23 1.78 2.32
C7 1.17 -2.07 -1.98
C8 -3.90 1.79 -1.21
C9 0.82 -3.48 -1.19
C10 -0.50 -4.14 3.37
C11 0.79 3.66 0.86
C12 -2.90 -3.01 0.97
H13 -0.05 0.60 -0.13
H14 -1.81 -0.94 1.40
H15 -0.66 0.70 0.90
H16 -0.76 -0.38 0.97
H17 -0.68 0.38 -0.22
H18 0.03 0.54 0.04
H19 0.45 -1.09 1.02
H20 1.16 -1.51 -1.18
H21 1.09 -0.21 -0.30
H22 -0.39 0.32 -0.14
H23 0.20 0.03 0.23
H24 0.14 1.27 -0.64
H25 1.26 1.42 -0.12
H26 -0.51 2.53 -1.74
H27 -0.25 -1.66 0.02
H28 0.36 -0.61 -0.57
H29 0.04 0.05 0.12
H30 1.25 2.70 -1.33

**C#CCc1ccc(C(C)=O)cc1**

Energy above the relaxed shape: 10.61 eV

Positions:
C1 -2.72 -0.66 3.79
C2 -1.44 -0.17 3.29
C3 -0.12 0.52 2.97
C4 0.17 -0.05 1.54
C5 -0.28 1.03 0.45
C6 -0.15 0.94 -0.89
C7 0.72 -0.43 -1.29
C8 0.88 -0.70 -2.72
C9 0.23 0.38 -3.69
O10 1.64 -1.40 -3.04
C11 1.08 -1.18 -0.18
C12 0.98 -0.78 1.06
H13 -3.54 -0.99 3.85
H14 0.46 -0.05 3.45
H15 -0.25 1.55 3.03
H16 -0.94 1.99 0.87
H17 -0.56 1.58 -1.51
H18 0.78 1.30 -3.54
H19 -0.72 0.64 -3.69
H20 0.86 0.12 -4.54
H21 1.59 -1.95 -0.48
H22 1.09 -1.71 1.83

Forces:
C1 21.60 8.68 -4.70
C2 -10.29 -3.22 3.80
C3 -6.35 -1.71 -5.37
C4 -8.96 15.58 1.66
C5 -2.51 1.44 2.73
C6 4.43 -7.18 3.48
C7 -4.30 4.40 3.08
C8 -9.49 10.76 4.78
C9 6.36 -1.56 0.09
O10 10.22 -10.38 -5.60
C11 -0.61 3.32 -7.00
C12 6.29 -12.12 3.67
H13 -10.93 -4.52 0.72
H14 5.63 -3.03 5.07
H15 0.62 1.50 0.27
H16 1.75 -2.53 -0.93
H17 -1.57 2.91 -3.12
H18 0.12 0.52 1.12
H19 -4.21 0.24 -0.52
H20 -1.61 -0.40 -1.17
H21 2.65 -4.49 -0.79
H22 1.15 1.79 -1.27

**NC(=O)COC(=O)/C=C\C(F)F**

Energy above the relaxed shape: 0.47 eV

Positions:
N1 -2.45 1.57 2.01
C2 -2.13 0.32 2.50
O3 -2.63 -0.16 3.46
C4 -1.05 -0.40 1.71
O5 -0.53 0.32 0.64
C6 0.30 -0.33 -0.12
O7 0.68 -1.49 0.06
C8 0.77 0.57 -1.22
C9 1.65 0.28 -2.23
C10 2.33 -1.03 -2.38
F11 2.02 -1.52 -3.63
F12 3.70 -0.86 -2.33
H13 -3.12 2.12 2.45
H14 -1.99 1.94 1.17
H15 -0.25 -0.72 2.43
H16 -1.50 -1.33 1.39
H17 0.36 1.56 -1.22
H18 1.89 1.00 -2.94
H19 2.04 -1.88 -1.65

Forces:
N1 1.95 -1.17 -1.67
C2 0.77 2.67 -2.20
O3 -0.81 -1.21 1.71
C4 0.27 -1.34 1.96
O5 -1.13 1.10 0.63
C6 2.39 -2.21 -1.29
O7 -0.89 1.90 -0.15
C8 1.06 -0.33 -1.50
C9 -1.60 -1.18 3.18
C10 0.21 -2.10 0.44
F11 0.30 0.30 0.19
F12 -0.95 -0.02 -0.10
H13 -1.19 0.75 0.88
H14 -0.49 -0.49 0.98
H15 -0.57 0.52 -0.62
H16 -0.11 -0.29 -0.43
H17 -0.14 0.12 0.11
H18 0.41 1.23 -1.21
H19 0.50 1.75 -0.92

**C#Cc1ccc(C(C)C)s1**

Energy above the relaxed shape: 3.77 eV

Positions:
C1 -0.48 -4.32 2.11
C2 -0.11 -3.19 1.62
C3 0.27 -1.93 1.10
C4 1.43 -1.37 1.02
C5 1.50 -0.15 0.49
C6 0.37 0.22 -0.06
C7 -0.16 1.49 -0.90
C8 -0.90 2.32 0.03
C9 -0.38 1.24 -2.18
S10 -0.92 -0.94 0.25
H11 -0.82 -5.22 2.54
H12 2.37 -1.89 1.52
H13 2.38 0.50 0.30
H14 0.93 2.12 -0.97
H15 -2.01 1.76 0.11
H16 -1.15 3.26 -0.58
H17 -0.65 2.67 1.02
H18 0.21 0.58 -2.79
H19 -1.42 0.78 -2.20
H20 -0.60 2.15 -2.58

Forces:
C1 1.81 5.81 -2.53
C2 -1.61 -5.34 2.51
C3 -4.69 -2.19 -0.44
C4 6.60 -3.11 3.74
C5 2.75 3.79 -2.05
C6 -4.93 1.78 -2.30
C7 11.03 0.17 9.65
C8 -6.70 1.36 -2.02
C9 -5.76 -3.31 -5.74
S10 1.12 -0.02 0.33
H11 -0.05 -0.28 0.09
H12 -1.97 1.06 -1.10
H13 -0.35 -0.78 0.54
H14 -1.93 -1.35 0.51
H15 2.41 1.51 0.16
H16 0.06 -0.88 1.01
H17 1.01 -0.72 0.02
H18 0.72 0.18 0.27
H19 0.61 -0.10 -0.51
H20 -0.12 2.39 -2.15

**CN(C)/C=C\N=[N+]=[N-]**

Energy above the relaxed shape: 4.74 eV

Positions:
C1 -1.97 0.73 -0.85
N2 -1.01 0.21 -0.08
C3 -0.49 1.18 0.94
C4 -0.05 -0.65 -0.50
C5 1.06 -1.18 -0.32
N6 1.78 -0.73 0.77
N7 3.03 -1.31 0.84
N8 3.91 -1.72 1.21
H9 -2.51 -0.03 -1.51
H10 -1.51 1.71 -1.65
H11 -2.69 1.15 -0.42
H12 0.31 1.80 0.42
H13 -1.29 1.50 1.25
H14 0.00 0.72 1.80
H15 -0.51 -1.25 -1.32
H16 1.67 -1.99 -0.69

Forces:
C1 3.37 -0.66 -9.09
N2 4.10 -0.48 5.07
C3 7.89 -3.89 -4.07
C4 -7.54 -1.15 -5.91
C5 6.24 -1.20 2.73
N6 4.97 -0.29 2.39
N7 -15.93 7.27 -4.46
N8 12.72 -5.74 4.78
H9 1.27 0.83 0.57
H10 -1.20 -2.56 1.72
H11 -5.28 3.48 4.19
H12 -1.43 0.06 0.83
H13 -7.70 5.01 3.33
H14 0.10 -0.54 -0.39
H15 -0.09 0.39 -0.03
H16 -1.49 -0.53 -1.67